## Enthalpies of isomers, calculated (isolated molecules, 298.15 K)

### C13H11ClO2 (±0.3 kcal/mol)

| isomer | relative enthalpy (kcal/mol) |
| --- | --- |
| Clc1ccc(CO/C=C/c2ccco2)cc1 | 0.2 |
| Clc1ccc(CO/C=C\c2ccco2)cc1 | 0.0 |

### C9H10N2O5 (±0.7 kcal/mol)

| isomer | relative enthalpy (kcal/mol) |
| --- | --- |
| Nc1ccc(COC(=O)OC[N+](=O)[O-])cc1 | 40.1 |
| C=C(C(C)=O)[C@]1(O)OC[C@]1(NO)C(=O)C#N | 70.2 |
| O=C(CO)[C@]1(O)OCc2cncnc2[C@H]1O | 0.0 |